# Calculated vibrations (isolated molecules, harmonic)

## C[C@@H]([C@]1([N+](=O)[O-])C[C@](C)(B(O)O)C1)[C@]1(C(F)(F)F)CO1, C10H15BF3NO5

Vibrational wavenumbers, cm⁻¹: 36, 45, 49, 56, 66, 80, 103, 138, 164, 169, 187, 208, 221, 239, 251, 255, 272, 289, 304, 338, 364, 395, 401, 418, 454, 464, 494, 502, 534, 552, 576, 585, 610, 633, 678, 686, 717, 743, 794, 830, 868, 875, 878, 898, 934, 940, 974, 986, 997, 1008, 1034, 1053, 1096, 1098, 1115, 1127, 1142, 1160, 1180, 1182, 1198, 1205, 1226, 1240, 1250, 1268, 1311, 1347, 1353, 1386, 1395, 1403, 1410, 1424, 1425, 1457, 1481, 1498, 1502, 1505, 1509, 1511, 1537, 1599, 3017, 3046, 3069, 3070, 3090, 3100, 3103, 3125, 3126, 3132, 3136, 3156, 3235, 3850, 3889
Zero-point energy: 167.3 kcal/mol
Entropy at 298.15 K (vibrations below 60 cm^-1 counted as 60): 605.0 J/(mol K)
Rotational constants (GHz): 0.427, 0.322, 0.228

## C[C@@H](C(C)(C)N1CCCC1)[C@@]12COCC[C@@H]1[C@H]1CCC[C@H]1N2, C19H34N2O

Vibrational wavenumbers, cm⁻¹: 35, 58, 68, 87, 105, 114, 136, 147, 187, 211, 218, 227, 239, 263, 284, 288, 304, 310, 337, 362, 373, 380, 393, 397, 415, 431, 443, 472, 502, 510, 537, 557, 574, 621, 649, 651, 683, 741, 752, 774, 803, 830, 845, 857, 871, 880, 893, 907, 918, 922, 927, 932, 940, 948, 955, 979, 985, 992, 998, 1011, 1020, 1035, 1040, 1059, 1068, 1077, 1081, 1086, 1093, 1098, 1120, 1127, 1141, 1144, 1157, 1166, 1193, 1199, 1207, 1211, 1227, 1228, 1233, 1242, 1248, 1261, 1270, 1283, 1286, 1292, 1296, 1317, 1326, 1328, 1333, 1337, 1338, 1342, 1351, 1359, 1361, 1366, 1374, 1379, 1388, 1391, 1402, 1403, 1410, 1421, 1428, 1430, 1481, 1487, 1490, 1492, 1495, 1496, 1505, 1506, 1510, 1511, 1514, 1518, 1522, 1533, 1535, 1541, 2934, 2964, 2980, 2984, 2998, 3015, 3022, 3034, 3034, 3035, 3037, 3047, 3055, 3056, 3060, 3067, 3071, 3084, 3098, 3098, 3100, 3105, 3107, 3108, 3116, 3116, 3122, 3123, 3127, 3132, 3140, 3145, 3167, 3529
Zero-point energy: 324.7 kcal/mol
Entropy at 298.15 K (vibrations below 60 cm^-1 counted as 60): 598.9 J/(mol K)
Rotational constants (GHz): 0.408, 0.250, 0.194

## C[C@@H]([C@H]1C[C@H](C(N)=O)C1)[C@@H]1NCC[C@H]1[Si](C)(C)C, C14H28N2OSi

Vibrational wavenumbers, cm⁻¹: 26, 31, 38, 45, 79, 95, 108, 125, 135, 144, 152, 166, 182, 201, 205, 211, 221, 224, 231, 243, 262, 274, 291, 317, 341, 394, 400, 454, 539, 570, 581, 587, 631, 646, 678, 688, 698, 704, 715, 750, 766, 771, 791, 826, 850, 853, 860, 873, 878, 893, 914, 942, 945, 957, 977, 982, 1013, 1024, 1045, 1062, 1069, 1091, 1104, 1125, 1141, 1159, 1174, 1184, 1204, 1215, 1224, 1242, 1260, 1265, 1272, 1284, 1286, 1287, 1289, 1294, 1298, 1310, 1338, 1343, 1372, 1394, 1404, 1414, 1431, 1447, 1460, 1460, 1462, 1469, 1471, 1472, 1480, 1494, 1500, 1503, 1514, 1533, 1626, 1755, 2950, 2984, 3000, 3022, 3022, 3025, 3030, 3034, 3046, 3050, 3054, 3070, 3074, 3077, 3091, 3099, 3100, 3102, 3107, 3108, 3110, 3111, 3114, 3126, 3150, 3557, 3610, 3753
Zero-point energy: 254.9 kcal/mol
Entropy at 298.15 K (vibrations below 60 cm^-1 counted as 60): 642.3 J/(mol K)
Rotational constants (GHz): 0.565, 0.237, 0.191

## C[C@@H]([C@@H]1C[C@@H](C(N)=O)C[C@H]1F)S(C)(=O)=O, C9H16FNO3S

Vibrational wavenumbers, cm⁻¹: 33, 39, 59, 69, 78, 139, 164, 167, 204, 213, 236, 237, 260, 269, 297, 328, 347, 400, 419, 431, 508, 512, 538, 579, 590, 622, 700, 716, 763, 782, 789, 834, 922, 949, 969, 977, 981, 984, 1025, 1060, 1079, 1084, 1104, 1120, 1142, 1161, 1176, 1199, 1242, 1248, 1273, 1291, 1318, 1319, 1332, 1345, 1360, 1365, 1367, 1396, 1415, 1428, 1440, 1463, 1475, 1491, 1502, 1502, 1516, 1629, 1755, 3052, 3054, 3058, 3061, 3065, 3066, 3075, 3078, 3126, 3136, 3144, 3151, 3162, 3166, 3610, 3751
Zero-point energy: 160.8 kcal/mol
Entropy at 298.15 K (vibrations below 60 cm^-1 counted as 60): 535.8 J/(mol K)
Rotational constants (GHz): 0.837, 0.371, 0.306

## C[C@@H]([C@@H]1C[C@H](C(N)=O)C[C@H]1F)S(C)(=O)=O, C9H16FNO3S

Vibrational wavenumbers, cm⁻¹: 36, 51, 86, 92, 119, 149, 184, 192, 201, 216, 234, 245, 277, 294, 330, 345, 372, 399, 428, 459, 488, 519, 536, 606, 616, 630, 662, 737, 767, 784, 835, 872, 900, 940, 963, 971, 980, 984, 1010, 1028, 1051, 1083, 1100, 1109, 1123, 1155, 1169, 1194, 1243, 1249, 1274, 1298, 1312, 1335, 1341, 1349, 1353, 1362, 1367, 1379, 1390, 1405, 1422, 1460, 1466, 1487, 1503, 1508, 1511, 1646, 1756, 3049, 3055, 3065, 3065, 3077, 3083, 3104, 3126, 3132, 3132, 3137, 3145, 3166, 3186, 3570, 3717
Zero-point energy: 161.2 kcal/mol
Entropy at 298.15 K (vibrations below 60 cm^-1 counted as 60): 520.4 J/(mol K)
Rotational constants (GHz): 0.819, 0.419, 0.326

## C[C@@H]([C@H]1C[C@@H](C(N)=O)C[C@@H]1F)S(C)(=O)=O, C9H16FNO3S

Vibrational wavenumbers, cm⁻¹: 35, 56, 86, 100, 127, 144, 187, 199, 206, 230, 234, 255, 287, 297, 320, 347, 368, 394, 416, 472, 482, 517, 536, 606, 617, 634, 665, 738, 767, 788, 837, 873, 898, 944, 965, 970, 977, 984, 1013, 1032, 1039, 1069, 1101, 1114, 1133, 1158, 1173, 1186, 1231, 1258, 1280, 1304, 1315, 1327, 1336, 1349, 1354, 1363, 1372, 1376, 1389, 1400, 1420, 1460, 1465, 1490, 1504, 1512, 1514, 1648, 1756, 3051, 3053, 3062, 3064, 3078, 3085, 3106, 3127, 3130, 3134, 3138, 3141, 3165, 3185, 3567, 3717
Zero-point energy: 161.3 kcal/mol
Entropy at 298.15 K (vibrations below 60 cm^-1 counted as 60): 518.0 J/(mol K)
Rotational constants (GHz): 0.783, 0.415, 0.349